Computed conformers of COC(=O)N[C@@]12CC[C@@H](N)[C@@H]1S[C@@H](C)C2 (gas phase, atoms numbered as in the SMILES, hydrogens last, ±0.4 kJ/mol):

conformer: shape, energy above the lowest (kJ/mol)
1: C1-O2-C3-O4 1°; O2-C3-N5-C6 -164°; C3-N5-C6-C7 66°; C8-C9-N10-H25 -172°, 0.00
2: C1-O2-C3-O4 -1°; O2-C3-N5-C6 170°; C3-N5-C6-C7 71°; C8-C9-N10-H25 64°, 7.18
3: C1-O2-C3-O4 0°; O2-C3-N5-C6 171°; C3-N5-C6-C7 65°; C8-C9-N10-H25 50°, 7.31
4: C1-O2-C3-O4 -1°; O2-C3-N5-C6 168°; C3-N5-C6-C7 66°; C8-C9-N10-H25 179°, 7.77